Conformers (calculated, gas phase, atoms numbered as in the SMILES, hydrogens last, from a machine-learned potential, ±0.1 kcal/mol)

**C[C@H]1CCCC[C@@H]1/C=C/c1cccc(P(C)C)c1**

conformer	shape	energy above the lowest (kcal/mol)
1	C6-C7-C8-C9 120°; C8-C9-C10-C11 21°; C13-C14-P15-C16 52°; C1 on C2 equatorial; C8 on C7 equatorial	0.00
2	C6-C7-C8-C9 -12°; C8-C9-C10-C11 -162°; C13-C14-P15-C16 -129°; C1 on C2 equatorial; C8 on C7 equatorial	1.11
3	C6-C7-C8-C9 -12°; C8-C9-C10-C11 -16°; C13-C14-P15-C16 -134°; C1 on C2 equatorial; C8 on C7 equatorial	1.17
4	C6-C7-C8-C9 -11°; C8-C9-C10-C11 -165°; C13-C14-P15-C16 -5°; C1 on C2 equatorial; C8 on C7 equatorial	1.33
5	C6-C7-C8-C9 -11°; C8-C9-C10-C11 16°; C13-C14-P15-C16 176°; C1 on C2 equatorial; C8 on C7 equatorial	1.35

**C[C@H]1CCCC[C@@H]1/C=C\c1cccc(P(C)C)c1**

conformer	shape	energy above the lowest (kcal/mol)
1	C6-C7-C8-C9 109°; C8-C9-C10-C11 139°; C13-C14-P15-C16 -67°; C1 on C2 equatorial; C8 on C7 equatorial	0.00
2	C6-C7-C8-C9 110°; C8-C9-C10-C11 -137°; C13-C14-P15-C16 -78°; C1 on C2 equatorial; C8 on C7 equatorial	0.49
3	C6-C7-C8-C9 111°; C8-C9-C10-C11 -44°; C13-C14-P15-C16 175°; C1 on C2 equatorial; C8 on C7 equatorial	0.68
4	C6-C7-C8-C9 110°; C8-C9-C10-C11 48°; C13-C14-P15-C16 179°; C1 on C2 equatorial; C8 on C7 equatorial	1.23
5	C6-C7-C8-C9 -88°; C8-C9-C10-C11 73°; C13-C14-P15-C16 -130°; C1 on C2 equatorial; C8 on C7 equatorial	3.98